Vibrations of C=CC(C=C)N/C=C/C(C)(C)C, C11H19N, computed (isolated molecules, harmonic)

Vibrational wavenumbers, cm⁻¹: 36, 47, 83, 92, 110, 120, 204, 240, 242, 267, 291, 309, 318, 335, 338, 355, 395, 421, 460, 483, 527, 597, 646, 683, 711, 806, 825, 893, 940, 947, 948, 950, 959, 968, 971, 988, 1016, 1021, 1029, 1050, 1054, 1123, 1170, 1208, 1243, 1252, 1295, 1312, 1313, 1320, 1343, 1360, 1363, 1395, 1399, 1424, 1436, 1459, 1485, 1490, 1494, 1508, 1509, 1510, 1526, 1688, 1695, 1720, 2962, 3020, 3022, 3028, 3095, 3098, 3102, 3104, 3107, 3108, 3144, 3149, 3151, 3156, 3162, 3184, 3239, 3248, 3599
Zero-point energy: 7.525 eV
Entropy at 298.15 K (vibrations below 60 cm^-1 counted as 60): 494.4 J/(mol K)
Rotational constants (GHz): 1.609, 0.442, 0.406